Conformers (calculated, isolated molecules, atoms numbered as in the SMILES, hydrogens last, ±0.1 kcal/mol)

**N#Cc1ccc(C[C@H](O)[C@H](O)[C@H]2CO2)cc1**

| conformer | shape | ΔE (kcal/mol) |
| --- | --- | --- |
| 1 | C5-C6-C7-C8 75°; C6-C7-C8-O9 -70°; C7-C8-O9-H22 -175°; C7-C8-C10-O11 175°; C8-C10-O11-H24 -161°; hydrogen bond O11-H···O14 2.13 Å | 0.00 |
| 2 | C5-C6-C7-C8 -113°; C6-C7-C8-O9 -175°; C7-C8-O9-H22 -174°; C7-C8-C10-O11 176°; C8-C10-O11-H24 -161°; hydrogen bond O9-H···O11 2.21 Å; hydrogen bond O11-H···O14 2.12 Å | 0.18 |
| 3 | C5-C6-C7-C8 75°; C6-C7-C8-O9 -168°; C7-C8-O9-H22 -177°; C7-C8-C10-O11 -180°; C8-C10-O11-H24 -175° | 0.54 |
| 4 | C5-C6-C7-C8 -85°; C6-C7-C8-O9 63°; C7-C8-O9-H22 66°; C7-C8-C10-O11 -56°; C8-C10-O11-H24 -161°; hydrogen bond O11-H···O14 2.13 Å | 0.76 |
| 5 | C5-C6-C7-C8 97°; C6-C7-C8-O9 -62°; C7-C8-O9-H22 64°; C7-C8-C10-O11 -179°; C8-C10-O11-H24 -44°; hydrogen bond O11-H···O9 2.20 Å | 0.84 |

**N#Cc1ccc(C[C@H](O)[C@H](O)[C@@H]2CO2)cc1**

| conformer | shape | ΔE (kcal/mol) |
| --- | --- | --- |
| 1 | C5-C6-C7-C8 -73°; C6-C7-C8-O9 57°; C7-C8-O9-H22 -86°; C7-C8-C10-O11 71°; C8-C10-O11-H24 -76°; hydrogen bond O9-H···O11 2.26 Å | 0.00 |
| 2 | C5-C6-C7-C8 -117°; C6-C7-C8-O9 -176°; C7-C8-O9-H22 -71°; C7-C8-C10-O11 175°; C8-C10-O11-H24 -30°; hydrogen bond O9-H···O14 2.03 Å; hydrogen bond O11-H···O9 2.10 Å | 0.19 |
| 3 | C5-C6-C7-C8 -63°; C6-C7-C8-O9 67°; C7-C8-O9-H22 -179°; C7-C8-C10-O11 -174°; C8-C10-O11-H24 -169° | 0.61 |
| 4 | C5-C6-C7-C8 94°; C6-C7-C8-O9 63°; C7-C8-O9-H22 70°; C7-C8-C10-O11 -53°; C8-C10-O11-H24 -86°; hydrogen bond O11-H···O14 2.10 Å | 0.80 |

**N#Cc1ccc(C[C@H](O)[C@@H](O)[C@@H]2CO2)cc1**

| conformer | shape | ΔE (kcal/mol) |
| --- | --- | --- |
| 1 | C5-C6-C7-C8 -98°; C6-C7-C8-O9 -177°; C7-C8-O9-H22 174°; C7-C8-C10-O11 64°; C8-C10-O11-H24 42°; hydrogen bond O9-H···O14 2.00 Å; hydrogen bond O11-H···O9 2.22 Å | 0.00 |
| 2 | C5-C6-C7-C8 -101°; C6-C7-C8-O9 -173°; C7-C8-O9-H22 -74°; C7-C8-C10-O11 66°; C8-C10-O11-H24 161°; hydrogen bond O11-H···O14 2.15 Å | 0.23 |
| 3 | C5-C6-C7-C8 -84°; C6-C7-C8-O9 -62°; C7-C8-O9-H22 64°; C7-C8-C10-O11 175°; C8-C10-O11-H24 -42°; hydrogen bond O11-H···O9 2.13 Å | 1.41 |
| 4 | C5-C6-C7-C8 105°; C6-C7-C8-O9 62°; C7-C8-O9-H22 -167°; C7-C8-C10-O11 172°; C8-C10-O11-H24 -167°; hydrogen bond O9-H···O11 2.11 Å | 1.50 |
| 5 | C5-C6-C7-C8 -83°; C6-C7-C8-O9 -65°; C7-C8-O9-H22 63°; C7-C8-C10-O11 -61°; C8-C10-O11-H24 170°; hydrogen bond O11-H···O14 2.23 Å | 1.52 |